# Calculated proton affinities (isolated molecules, 298.15 K, from a machine-learned potential, ±0.5 kcal/mol)

## CNC(=O)C(N)CC(=O)O

{"ion_formed": "CNC(=[OH+])C(N)CC(=O)O", "atom": "O", "proton_affinity_kcal_per_mol": 224.5}
{"ion_formed": "CNC(=O)C([NH3+])CC(=O)O", "atom": "N", "proton_affinity_kcal_per_mol": 224.0}

## CS(=O)(=O)CNS(=O)(=O)C[N+](=O)[O-]

{"ion_formed": "CS(=O)(=[OH+])CNS(=O)(=O)C[N+](=O)[O-]", "atom": "O", "proton_affinity_kcal_per_mol": 193.9}
{"ion_formed": "CS(=O)(=O)CNS(=O)(=[OH+])C[N+](=O)[O-]", "atom": "O", "proton_affinity_kcal_per_mol": 189.3}

## O=CCSCCCO

{"ion_formed": "OCCCSCC=[OH+]", "atom": "O", "proton_affinity_kcal_per_mol": 210.0}
{"ion_formed": "O=CCSCCC[OH2+]", "atom": "O", "proton_affinity_kcal_per_mol": 209.4}
{"ion_formed": "O=CC[SH+]CCCO", "atom": "S", "proton_affinity_kcal_per_mol": 204.0}

## CC(=O)C1CC(Cl)CO1

{"ion_formed": "CC(=[OH+])C1CC(Cl)CO1", "atom": "O", "proton_affinity_kcal_per_mol": 205.6}
{"ion_formed": "CC(=O)C1CC(Cl)C[OH+]1", "atom": "O", "proton_affinity_kcal_per_mol": 201.4}

## CN(C)N1CCN(O)CC1

{"ion_formed": "CN(C)[NH+]1CCN(O)CC1", "atom": "N", "proton_affinity_kcal_per_mol": 227.6}
{"ion_formed": "C[NH+](C)N1CCN(O)CC1", "atom": "N", "proton_affinity_kcal_per_mol": 227.1}
{"ion_formed": "CN(C)N1CC[NH+](O)CC1", "atom": "N", "proton_affinity_kcal_per_mol": 219.3}

## CN(C)c1cc2cccc(C=O)c2[nH]1

{"ion_formed": "C[NH+](C)c1cc2cccc(C=O)c2[nH]1", "atom": "N", "proton_affinity_kcal_per_mol": 217.7}
{"ion_formed": "CN(C)c1cc2cccc(C=[OH+])c2[nH]1", "atom": "O", "proton_affinity_kcal_per_mol": 211.8}